Conformers, calculated (gas phase, atoms numbered as in the SMILES, hydrogens last, from a machine-learned potential, ±0.004 eV)

**O=C(O)C(Cc1ccc(C(F)(F)F)cc1)C(=O)O**

conformer,shape,relative energy (eV)
1,O1-C2-O3-H19 0°; O1-C2-C4-C5 -118°; C2-C4-C5-C6 60°; C4-C5-C6-C7 81°; C8-C9-C10-F11 91°; hydrogen bond O18-H···O1 1.73 Å,0.000
2,O1-C2-O3-H19 1°; O1-C2-C4-C5 -10°; C2-C4-C5-C6 178°; C4-C5-C6-C7 97°; C8-C9-C10-F11 -84°,0.013
3,O1-C2-O3-H19 -3°; O1-C2-C4-C5 -23°; C2-C4-C5-C6 -69°; C4-C5-C6-C7 -80°; C8-C9-C10-F11 21°,0.024
4,O1-C2-O3-H19 1°; O1-C2-C4-C5 90°; C2-C4-C5-C6 -164°; C4-C5-C6-C7 -98°; C8-C9-C10-F11 -143°,0.038

**O=C(O)[C@H](Cc1ccc(Cl)cc1)[C@H]1CO1**

conformer,shape,relative energy (eV)
1,O1-C2-O3-H16 0°; O1-C2-C4-C5 57°; C2-C4-C5-C6 60°; C4-C5-C6-C7 80°; C2-C4-C13-C14 -148°,0.000
2,O1-C2-O3-H16 -173°; O1-C2-C4-C5 -97°; C2-C4-C5-C6 172°; C4-C5-C6-C7 -76°; C2-C4-C13-C14 -23°; hydrogen bond O3-H···O15 1.81 Å,0.035
3,O1-C2-O3-H16 -1°; O1-C2-C4-C5 -50°; C2-C4-C5-C6 -66°; C4-C5-C6-C7 -92°; C2-C4-C13-C14 -150°,0.039
4,O1-C2-O3-H16 1°; O1-C2-C4-C5 26°; C2-C4-C5-C6 178°; C4-C5-C6-C7 93°; C2-C4-C13-C14 -4°,0.042
5,O1-C2-O3-H16 -1°; O1-C2-C4-C5 -161°; C2-C4-C5-C6 174°; C4-C5-C6-C7 97°; C2-C4-C13-C14 -16°,0.058

**O=C(O)[C@H](Cc1ccc([N+](=O)[O-])cc1)C(F)F**

conformer,shape,relative energy (eV)
1,O1-C2-O3-H18 0°; O1-C2-C4-C5 59°; C2-C4-C5-C6 61°; C4-C5-C6-C7 82°; C8-C9-N10-O11 0°,0.000
2,O1-C2-O3-H18 1°; O1-C2-C4-C5 107°; C2-C4-C5-C6 -61°; C4-C5-C6-C7 -92°; C8-C9-N10-O11 -1°,0.028
3,O1-C2-O3-H18 -1°; O1-C2-C4-C5 -65°; C2-C4-C5-C6 -64°; C4-C5-C6-C7 87°; C8-C9-N10-O11 -1°,0.042
4,O1-C2-O3-H18 -1°; O1-C2-C4-C5 -112°; C2-C4-C5-C6 58°; C4-C5-C6-C7 -100°; C8-C9-N10-O11 180°,0.057
5,O1-C2-O3-H18 1°; O1-C2-C4-C5 -18°; C2-C4-C5-C6 -71°; C4-C5-C6-C7 -94°; C8-C9-N10-O11 179°,0.083

**O=C(O)[C@H](Cc1ccc([N+](=O)[O-])cc1)C1CC1**

conformer,shape,relative energy (eV)
1,O1-C2-O3-H18 1°; O1-C2-C4-C5 40°; C2-C4-C5-C6 64°; C4-C5-C6-C7 82°; C8-C9-N10-O11 -1°,0.000
2,O1-C2-O3-H18 0°; O1-C2-C4-C5 41°; C2-C4-C5-C6 64°; C4-C5-C6-C7 -96°; C8-C9-N10-O11 179°,0.046
3,O1-C2-O3-H18 0°; O1-C2-C4-C5 84°; C2-C4-C5-C6 175°; C4-C5-C6-C7 -78°; C8-C9-N10-O11 179°,0.052
4,O1-C2-O3-H18 -1°; O1-C2-C4-C5 -119°; C2-C4-C5-C6 173°; C4-C5-C6-C7 103°; C8-C9-N10-O11 0°,0.055
5,O1-C2-O3-H18 0°; O1-C2-C4-C5 -41°; C2-C4-C5-C6 -69°; C4-C5-C6-C7 -89°; C8-C9-N10-O11 -180°,0.058

**O=C(O)[C@H](Cc1ccc([N+](=O)[O-])cc1)[C@H]1CO1**

conformer,shape,relative energy (eV)
1,O1-C2-O3-H18 0°; O1-C2-C4-C5 20°; C2-C4-C5-C6 75°; C4-C5-C6-C7 -98°; C8-C9-N10-O11 -1°,0.000
2,O1-C2-O3-H18 1°; O1-C2-C4-C5 56°; C2-C4-C5-C6 61°; C4-C5-C6-C7 -98°; C8-C9-N10-O11 179°,0.011
3,O1-C2-O3-H18 0°; O1-C2-C4-C5 88°; C2-C4-C5-C6 173°; C4-C5-C6-C7 102°; C8-C9-N10-O11 1°,0.019
4,O1-C2-O3-H18 175°; O1-C2-C4-C5 -5°; C2-C4-C5-C6 172°; C4-C5-C6-C7 -77°; C8-C9-N10-O11 1°; hydrogen bond O3-H···O17 1.93 Å,0.041
5,O1-C2-O3-H18 0°; O1-C2-C4-C5 30°; C2-C4-C5-C6 67°; C4-C5-C6-C7 82°; C8-C9-N10-O11 0°,0.048

**O=C(O)[C@H](Cc1ccccc1)C1CCC1**

conformer,shape,relative energy (eV)
1,O1-C2-O3-H16 0°; O1-C2-C4-C5 45°; C2-C4-C5-C6 65°; C4-C5-C6-C7 -96°; C2-C4-C12-C13 -171°,0.000
2,O1-C2-O3-H16 0°; O1-C2-C4-C5 118°; C2-C4-C5-C6 -62°; C4-C5-C6-C7 87°; C2-C4-C12-C13 -171°,0.034
3,O1-C2-O3-H16 0°; O1-C2-C4-C5 -131°; C2-C4-C5-C6 61°; C4-C5-C6-C7 -102°; C2-C4-C12-C13 -166°,0.041
4,O1-C2-O3-H16 -1°; O1-C2-C4-C5 52°; C2-C4-C5-C6 64°; C4-C5-C6-C7 81°; C2-C4-C12-C13 -66°,0.045
5,O1-C2-O3-H16 1°; O1-C2-C4-C5 -59°; C2-C4-C5-C6 -63°; C4-C5-C6-C7 88°; C2-C4-C12-C13 -171°,0.050